Bonds broken and formed (calculated, gas phase, 298.15 K, bond dissociation enthalpies in kJ/mol, ±2 kJ/mol)

CN(C)c1ccccc1N(C)C + ClCl → CN(C)c1cccc(Cl)c1N(C)C + Cl: ΔH -105 kJ/mol
  broken: C-H in CN(C)c1ccccc1N(C)C 465, Cl-Cl in ClCl 242
  formed: C-Cl in CN(C)c1cccc(Cl)c1N(C)C 381, H-Cl in Cl 431